Reaction thermochemistry (computed, gas phase, 298.15 K, ±0.6 kcal/mol):

{"reaction": "COC(C)CS(C)(=O)=O + ClCl ⇌ COC(C)CS(=O)(=O)CCl + Cl", "type": "chlorination of a saturated carbon", "reaction_enthalpy_kcal_per_mol": -21.1}
{"reaction": "COC(C)CS(C)(=O)=O + ClCl ⇌ COC(CCl)CS(C)(=O)=O + Cl", "type": "chlorination of a saturated carbon", "reaction_enthalpy_kcal_per_mol": -27.0}
{"reaction": "COC(C)CS(C)(=O)=O + C ⇌ CCOC + CCS(C)(=O)=O", "type": "exchange of groups with methane", "reaction_enthalpy_kcal_per_mol": 6.1}